**Dissociation curves (calculated, isolated molecules, molecules kept rigid in the shapes that they have in contact, zero with the same shapes far apart, machine-learned potential, ±0.1 kcal/mol)**

N#CCC(=O)O and chloroform (ClC(Cl)Cl), C···Cl:

distance (Å),interaction energy (kcal/mol)
3.00,-3.3
3.20,-5.4
3.40,-6.0
3.60,-5.7
3.80,-5.1
4.10,-4.1
4.40,-3.2
4.90,-2.1
5.40,-1.4
6.40,-0.7
7.40,-0.4
9.40,-0.2

pyrrole (c1cc[nH]c1) and chlorobenzene (Clc1ccccc1), N···Cl:

distance (Å),interaction energy (kcal/mol)
3.07,-2.8
3.27,-4.5
3.47,-4.9
3.67,-4.7
3.87,-4.2
4.17,-3.3
4.47,-2.6
4.97,-1.6
5.47,-1.1
6.47,-0.5
7.47,-0.3
9.47,-0.1

CO[SiH2]N and ethane (CC), Si···C:

distance (Å),interaction energy (kcal/mol)
3.59,-0.7
3.79,-1.8
3.99,-2.1
4.19,-1.9
4.39,-1.7
4.69,-1.2
4.99,-0.9
5.49,-0.5
5.99,-0.3
6.99,-0.1
7.99,-0.1
9.99,0.0

C#CCC#C and thiophene (c1ccsc1), H···S:

distance (Å),interaction energy (kcal/mol)
2.48,-2.1
2.68,-3.6
2.88,-4.0
3.08,-3.8
3.28,-3.3
3.58,-2.6
3.88,-2.0
4.38,-1.2
4.88,-0.7
5.88,-0.3
6.88,-0.1
8.88,0.0

CO[SiH2]Br and pyrrole (c1cc[nH]c1), Br···H:

distance (Å),interaction energy (kcal/mol)
2.43,-3.2
2.63,-5.2
2.83,-5.7
3.03,-5.4
3.23,-4.8
3.53,-3.8
3.83,-2.9
4.33,-1.8
4.83,-1.2
5.83,-0.5
6.83,-0.3
8.83,-0.1

C#CCC=C=C and fluorobenzene (Fc1ccccc1), C···C:

distance (Å),interaction energy (kcal/mol)
3.05,-2.5
3.25,-4.2
3.45,-4.6
3.65,-4.4
3.85,-3.9
4.15,-3.1
4.45,-2.3
4.95,-1.4
5.45,-0.8
6.45,-0.3
7.45,-0.1
9.45,0.0